**Calculated conformers (gas phase, atoms numbered as in the SMILES, hydrogens last, ±0.4 kJ/mol)**

CC(=O)[C@@H]1[C@@H]2CCC[C@H]2N([Si](C)(C)C)[C@@H]1[N+](=O)[O-]

conformer: shape, ΔE (kJ/mol)
1: C1-C2-C4-C5 -119°; C9-N10-Si11-C12 -175°; N10-C15-N16-O17 2°, 0.00
2: C1-C2-C4-C5 -12°; C9-N10-Si11-C12 179°; N10-C15-N16-O17 93°, 18.97

CC(=O)[C@@H]1[C@@H]2CCC[C@H]2N([Si](C)(C)C)[C@H]1[N+](=O)[O-]

1: C1-C2-C4-C5 -89°; C9-N10-Si11-C12 -44°; N10-C15-N16-O17 6°, 0.00
2: C1-C2-C4-C5 -89°; C9-N10-Si11-C12 54°; N10-C15-N16-O17 20°, 1.66
3: C1-C2-C4-C5 -165°; C9-N10-Si11-C12 -49°; N10-C15-N16-O17 -171°, 6.52